Geometry and vibrations, calculated (isolated molecules, Å, at the energy minimum)

CN(CCN)C(=O)CC(N)=O, C6H13N3O2:

24
CN(CCN)C(=O)CC(N)=O C6H13N3O2
C 0.39 -1.32 -0.22
H -1.37 0.59 -2.21
H -0.62 1.61 1.29
H 1.96 0.54 -1.63
C -0.51 1.91 -0.74
H 0.87 -0.55 3.45
C 1.25 -0.13 -2.11
H -0.59 -2.74 0.95
H 0.85 0.33 -3.01
H -1.72 -1.50 0.39
N 0.08 1.83 0.58
C -0.71 -1.68 0.75
O -1.40 -0.16 2.48
H 0.24 2.30 -1.43
H -1.39 2.56 -0.81
O 1.49 -1.85 -0.09
N 0.63 -1.16 2.68
C -0.95 0.52 -1.20
N 0.13 -0.44 -1.22
H 0.51 2.71 0.84
H -1.74 0.17 -0.55
H 1.77 -1.05 -2.36
H 1.37 -1.58 2.14
C -0.54 -0.91 2.05

Harmonic vibrations (cm^-1): 30, 67, 79, 120, 125, 168, 196, 236, 310, 323, 343, 386, 432, 453, 495, 520, 535, 578, 619, 675, 702, 827, 840, 902, 916, 955, 967, 1021, 1023, 1100, 1121, 1134, 1153, 1175, 1231, 1287, 1295, 1315, 1343, 1383, 1400, 1428, 1445, 1471, 1486, 1498, 1511, 1514, 1537, 1635, 1672, 1700, 1758, 2991, 3038, 3049, 3077, 3094, 3112, 3143, 3161, 3180, 3495, 3552, 3596, 3700
Zero-point energy: 129.6 kcal/mol
Entropy at 298.15 K (vibrations below 60 cm^-1 counted as 60): 451.8 J/(mol K)
Rotational constants (GHz): 1.419, 0.975, 0.718

CN(CCN)C(=O)CCO, C6H14N2O2:

24
CN(CCN)C(=O)CCO C6H14N2O2
H -0.22 -0.48 -2.42
C 1.14 -1.50 0.49
H -2.30 -1.57 -1.75
H 2.21 2.16 0.29
O -0.45 0.93 1.95
H -2.99 0.06 -0.15
H 0.95 -2.52 0.18
C -0.22 -1.14 -1.55
H -0.06 2.71 0.96
O 0.46 1.46 -1.46
H 0.58 -1.29 1.40
H 0.89 2.36 2.41
N -2.01 0.07 -0.39
H 2.20 -1.40 0.70
H 0.10 -2.14 -1.87
N 0.74 -0.62 -0.60
C 0.46 1.92 1.52
C 1.57 1.35 0.64
H -1.64 -1.97 -0.16
H 2.17 0.64 1.21
H -1.01 0.67 1.19
C -1.62 -1.23 -0.96
H -1.86 0.80 -1.07
C 0.91 0.73 -0.58

Harmonic vibrations (cm^-1): 86, 114, 125, 128, 148, 188, 210, 241, 301, 334, 380, 418, 458, 463, 551, 587, 715, 763, 773, 855, 891, 891, 939, 971, 1044, 1065, 1073, 1089, 1103, 1136, 1152, 1189, 1239, 1247, 1287, 1293, 1334, 1362, 1398, 1401, 1431, 1441, 1476, 1481, 1496, 1501, 1506, 1516, 1521, 1544, 1648, 1704, 3009, 3032, 3045, 3062, 3067, 3080, 3102, 3123, 3133, 3137, 3147, 3486, 3520, 3584
Zero-point energy: 134.0 kcal/mol
Entropy at 298.15 K (vibrations below 60 cm^-1 counted as 60): 424.8 J/(mol K)
Rotational constants (GHz): 1.696, 1.106, 1.017

CN(CCN)C(=O)CCc1ccccc1, C12H18N2O:

33
CN(CCN)C(=O)CCc1ccccc1 C12H18N2O
C 1.90 -1.51 -1.30
C -1.47 -0.42 1.17
H 0.34 0.01 3.06
C 1.57 0.96 1.58
H 0.31 -2.62 -0.40
H 2.43 1.02 2.25
C -3.12 0.66 -0.21
N -0.49 -1.75 -2.11
H 2.67 -2.08 -0.77
O 1.92 -1.38 1.38
H 2.27 -1.25 -2.29
H 0.47 1.42 -0.97
H -0.21 -1.46 -3.04
H -3.97 0.60 -0.88
C 1.40 0.96 -1.31
C 0.64 -2.36 -1.41
C 0.28 0.89 2.42
H -1.12 2.94 1.30
H 2.21 1.68 -1.22
H 0.23 1.77 3.06
C -2.55 -0.50 0.31
H -0.82 -0.94 -1.62
H -2.95 -1.47 0.02
H -1.02 -1.33 1.57
C -0.94 0.81 1.54
H 1.57 1.85 0.96
H -3.04 2.80 -0.23
C 1.74 -0.32 0.79
C -2.60 1.90 0.16
C -1.52 1.97 1.02
H 0.90 -3.29 -1.91
H 1.29 0.70 -2.35
N 1.69 -0.26 -0.57

Harmonic vibrations (cm^-1): 18, 52, 58, 80, 95, 107, 127, 146, 178, 201, 271, 325, 328, 353, 363, 413, 434, 442, 499, 519, 563, 593, 628, 686, 716, 752, 768, 782, 830, 863, 866, 884, 922, 957, 979, 991, 1008, 1011, 1019, 1024, 1045, 1051, 1100, 1118, 1143, 1148, 1166, 1176, 1200, 1213, 1225, 1239, 1268, 1325, 1335, 1354, 1366, 1368, 1381, 1393, 1402, 1443, 1465, 1486, 1487, 1493, 1494, 1505, 1510, 1533, 1536, 1630, 1653, 1658, 1706, 3029, 3045, 3050, 3055, 3070, 3098, 3104, 3109, 3114, 3128, 3148, 3163, 3176, 3186, 3196, 3208, 3493, 3585
Zero-point energy: 180.7 kcal/mol
Entropy at 298.15 K (vibrations below 60 cm^-1 counted as 60): 516.7 J/(mol K)
Rotational constants (GHz): 0.793, 0.539, 0.414

CN(CCN)C(=O)CS, C5H12N2OS:

21
CN(CCN)C(=O)CS C5H12N2OS
H 0.17 1.60 1.03
C -1.86 -1.37 0.64
H 1.18 -0.87 1.30
S -1.72 -0.61 2.29
O -1.87 0.28 -1.05
C 1.01 -1.37 0.35
C 1.44 1.52 -0.57
C 0.84 0.38 -1.38
H 1.88 2.24 -1.26
H -2.39 0.50 1.98
H 2.25 1.15 0.06
C -1.19 -0.50 -0.40
H 0.10 0.76 -2.08
H -1.43 -2.36 0.73
N 0.50 2.23 0.30
H 0.57 -2.35 0.55
H -0.32 2.49 -0.23
H 1.96 -1.53 -0.14
H -2.91 -1.46 0.37
N 0.16 -0.60 -0.54
H 1.62 -0.13 -1.94

Harmonic vibrations (cm^-1): 18, 62, 71, 96, 135, 186, 204, 267, 278, 307, 353, 434, 440, 541, 573, 677, 731, 769, 826, 858, 873, 933, 983, 1015, 1067, 1117, 1140, 1148, 1164, 1232, 1260, 1276, 1322, 1383, 1391, 1408, 1442, 1472, 1480, 1489, 1500, 1510, 1534, 1676, 1714, 2701, 3034, 3038, 3048, 3085, 3102, 3110, 3140, 3147, 3168, 3490, 3570
Zero-point energy: 111.5 kcal/mol
Entropy at 298.15 K (vibrations below 60 cm^-1 counted as 60): 439.4 J/(mol K)
Rotational constants (GHz): 1.892, 0.925, 0.894

CN(CCN)C(=O)Cc1ccc(N)cc1, C11H17N3O:

32
CN(CCN)C(=O)Cc1ccc(N)cc1 C11H17N3O
H 2.18 -2.18 -0.07
H -1.75 1.25 -2.62
H -0.27 1.76 -0.80
H 1.48 1.84 2.72
C 1.49 -0.80 -1.48
H -1.23 1.00 0.25
C -0.87 -0.59 2.70
N -1.23 1.50 -0.63
H 0.51 -2.50 -0.54
C 0.95 0.95 2.41
H -1.03 -1.27 -1.08
C -1.73 0.66 -1.71
H -1.76 -0.90 3.22
H -0.00 1.92 4.61
C 0.73 -0.94 0.91
H 1.75 0.22 -3.74
C -0.41 -1.32 1.61
C 1.22 -1.71 -0.29
O 2.64 -0.44 -1.72
H 0.03 0.18 -4.20
H 2.29 0.53 0.80
C 0.74 0.42 -3.41
H 0.65 1.49 -3.18
H -2.76 0.39 -1.49
N -0.69 1.34 4.16
H -1.25 0.84 4.83
C -0.95 -0.64 -1.95
C -0.20 0.56 3.11
H -0.95 -2.21 1.31
H -1.41 -1.17 -2.79
N 0.45 -0.41 -2.25
C 1.40 0.21 1.33

Harmonic vibrations (cm^-1): 42, 52, 55, 82, 99, 123, 136, 164, 213, 250, 271, 279, 304, 326, 353, 396, 405, 417, 455, 476, 510, 517, 598, 612, 653, 685, 717, 767, 818, 834, 842, 857, 868, 871, 924, 948, 960, 984, 998, 1034, 1052, 1091, 1112, 1138, 1144, 1154, 1167, 1201, 1227, 1236, 1291, 1300, 1308, 1314, 1346, 1360, 1380, 1395, 1401, 1439, 1465, 1476, 1489, 1494, 1500, 1505, 1536, 1558, 1630, 1657, 1667, 1675, 1705, 3008, 3028, 3048, 3065, 3088, 3094, 3116, 3152, 3161, 3166, 3170, 3180, 3185, 3493, 3570, 3572, 3674
Zero-point energy: 173.1 kcal/mol
Entropy at 298.15 K (vibrations below 60 cm^-1 counted as 60): 518.8 J/(mol K)
Rotational constants (GHz): 1.025, 0.401, 0.352

CN(CCN)C(=O)Cc1ccco1, C9H14N2O2:

27
CN(CCN)C(=O)Cc1ccco1 C9H14N2O2
C -1.19 1.91 1.90
H -1.03 1.75 2.97
N 1.82 0.93 0.18
H 1.09 1.52 -0.21
O -2.69 1.14 -0.21
H 1.48 1.40 2.17
C 0.92 -0.32 -2.94
H -0.51 2.68 1.55
H 0.56 -2.96 -1.04
H -1.66 -1.80 0.16
C -1.82 0.37 0.16
H 2.22 -0.16 1.90
C 0.10 -0.18 1.67
H 0.12 -1.11 1.10
C -0.46 -1.07 -1.41
C 1.46 0.52 1.53
C -1.67 -0.98 -0.55
O -0.22 -0.03 -2.25
H 1.24 0.42 -3.65
H -2.21 2.24 1.73
H 1.89 0.13 -0.43
N -1.00 0.65 1.20
H 2.28 -2.01 -2.96
H -0.07 -0.43 2.72
C 1.40 -1.53 -2.57
H -2.57 -1.07 -1.16
C 0.50 -2.02 -1.57

Harmonic vibrations (cm^-1): 47, 66, 74, 94, 101, 115, 145, 215, 251, 267, 316, 332, 339, 407, 458, 510, 565, 611, 642, 650, 741, 753, 805, 828, 858, 869, 879, 900, 922, 930, 964, 996, 1030, 1052, 1101, 1113, 1141, 1155, 1168, 1182, 1226, 1247, 1276, 1296, 1305, 1328, 1382, 1394, 1400, 1421, 1439, 1471, 1480, 1493, 1499, 1506, 1537, 1547, 1636, 1672, 1720, 3008, 3032, 3050, 3070, 3090, 3096, 3122, 3148, 3169, 3254, 3267, 3295, 3493, 3574
Zero-point energy: 143.7 kcal/mol
Entropy at 298.15 K (vibrations below 60 cm^-1 counted as 60): 477.9 J/(mol K)
Rotational constants (GHz): 1.185, 0.668, 0.528